## Enthalpies of isomers of C14H16O3 (computed, gas phase, 298.15 K, ±0.3 kcal/mol)

{"isomer": "C=C[C@@H](O/C=C/C(=O)OC)c1ccc(C)cc1", "delta_h_relative_to_the_lowest_isomer_listed_kcal_per_mol": 0.0}
{"isomer": "C=C[C@@H](O/C=C\\C(=O)OC)c1ccc(C)cc1", "delta_h_relative_to_the_lowest_isomer_listed_kcal_per_mol": 3.2}